Bonds broken and formed (calculated, isolated molecules, 298.15 K, bond dissociation enthalpies in kJ/mol, ±2 kJ/mol):

COC(=O)NC(=O)NCC(C)=O + hydrogen peroxide, OO -> CC(=O)CNC(=O)NO + COC(=O)O: ΔH -93.2 kJ/mol
  broken: N-C in COC(=O)NC(=O)NCC(C)=O 445.6, O-O in hydrogen peroxide, OO 209.5
  formed: N-O in CC(=O)CNC(=O)NO 280.0, C-O in COC(=O)O 468.3

COCNC(=O)NCC(=O)O + hydrogen chloride, Cl -> COCNC(=O)NCl + acetic acid, CC(=O)O: ΔH 128.9 kJ/mol
  broken: N-C in COCNC(=O)NCC(=O)O 371.0, Cl-H in hydrogen chloride, Cl 431.1
  formed: N-Cl in COCNC(=O)NCl 260.6, C-H in acetic acid, CC(=O)O 412.6

COCNC(=O)NCCO + hydrogen sulfide, S -> COCNC(=O)NCS + methanol, CO: ΔH 24.6 kJ/mol
  broken: C-C in COCNC(=O)NCCO 340.1, S-H in hydrogen sulfide, S 380.5
  formed: C-S in COCNC(=O)NCS 294.4, C-H in methanol, CO 401.6

COCNC(=O)NCO + ammonia, N -> COCNC(=O)NCN + water, O: ΔH -5.7 kJ/mol
  broken: C-O in COCNC(=O)NCO 392.9, N-H in ammonia, N 448.6
  formed: C-N in COCNC(=O)NCN 350.8, O-H in water, O 496.4